**Calculated hydration of the carbonyl group with O by substituent (isolated molecules, 298.15 K, machine-learned potential, ±0.03 eV)**

| substituent | molecule | product | reaction enthalpy (eV) |
| --- | --- | --- | --- |
| carboxy | O=C(O)c1cccc(C(=O)CO)c1 | O=C(O)c1cccc(C(O)(O)CO)c1 | -0.226 |
| methoxycarbonyl | COC(=O)c1cccc(C(=O)CO)c1 | COC(=O)c1cccc(C(O)(O)CO)c1 | -0.216 |
| methylthio | CSc1cccc(C(=O)CO)c1 | CSc1cccc(C(O)(O)CO)c1 | -0.195 |
| amino | Nc1cccc(C(=O)CO)c1 | Nc1cccc(C(O)(O)CO)c1 | -0.191 |
| methoxy | COc1cccc(C(=O)CO)c1 | COc1cccc(C(O)(O)CO)c1 | -0.179 |